Vibrations, computed (isolated molecules, harmonic)

**FC(F)C1=CCC1, C5H6F2**

Harmonic vibrations (cm^-1): 62, 136, 193, 287, 410, 538, 591, 760, 770, 884, 896, 923, 973, 1044, 1082, 1105, 1120, 1180, 1212, 1226, 1249, 1341, 1372, 1399, 1472, 1494, 1694, 3067, 3076, 3101, 3118, 3134, 3203
Zero-point energy: 63.1 kcal/mol
Entropy at 298.15 K (vibrations below 60 cm^-1 counted as 60): 341.9 J/(mol K)
Rotational constants (GHz): 5.567, 1.677, 1.644

**O=C(c1cccc(Cl)c1)[C@H]1CC[C@@H]2CCN[C@H]2C1, C15H18ClNO**

Harmonic vibrations (cm^-1): 23, 32, 57, 57, 96, 135, 167, 195, 200, 226, 241, 311, 338, 343, 361, 399, 421, 437, 465, 493, 514, 527, 590, 616, 663, 686, 729, 758, 801, 812, 819, 850, 864, 876, 897, 906, 935, 944, 946, 992, 1003, 1009, 1015, 1036, 1052, 1069, 1093, 1101, 1115, 1124, 1132, 1150, 1172, 1178, 1182, 1200, 1234, 1246, 1254, 1276, 1284, 1301, 1303, 1311, 1333, 1339, 1345, 1353, 1354, 1389, 1401, 1414, 1416, 1446, 1449, 1489, 1497, 1502, 1506, 1512, 1536, 1619, 1639, 1739, 2892, 3012, 3021, 3022, 3024, 3036, 3050, 3051, 3075, 3076, 3085, 3098, 3113, 3195, 3213, 3217, 3218, 3545
Zero-point energy: 191.3 kcal/mol
Entropy at 298.15 K (vibrations below 60 cm^-1 counted as 60): 531.6 J/(mol K)
Rotational constants (GHz): 0.630, 0.197, 0.164